**Electron affinities of radicals, computed (gas phase, 298.15 K, ±0.6 kcal/mol)**

radical	anion	electron affinity (kcal/mol)
N#COB([O])C#Cc1cc2c(nc1C(=O)CCl)SCC2	N#COB([O-])C#Cc1cc2c(nc1C(=O)CCl)SCC2	107.1
N#COB(O)C#Cc1cc2c(nc1C(=O)[CH]Cl)SCC2	N#COB(O)C#Cc1cc2c(nc1C(=O)[CH-]Cl)SCC2	74.0
N#C[CH][SiH2]CCO	N#C[CH-][SiH2]CCO	54.7
C=C=C[CH]C(=O)OC	C=C=C[CH-]C(=O)OC	39.7
CC(C)CC(=O)N(C)[CH]C(=O)O	CC(C)CC(=O)N(C)[CH-]C(=O)O	45.7
CC(C)CC(=O)N(C)CC([O])=O	CC(C)CC(=O)N(C)CC(=O)[O-]	90.8
O=C[CH]C#CCCO	O=C[CH-]C#CCCO	54.4
[O]CCC#CCC=O	O=CCC#CCC[O-]	51.0
COC(=O)[CH]Nc1cccc(C(C)=O)c1	COC(=O)[CH-]Nc1cccc(C(C)=O)c1	35.8
COC(=O)C[N]c1cccc(C(C)=O)c1	COC(=O)C[N-]c1cccc(C(C)=O)c1	51.1
[CH2]C(=O)c1cccc(NCC(=O)OC)c1	[CH2-]C(=O)c1cccc(NCC(=O)OC)c1	47.1
COc1cc(B([O])O)c(S(C)(=O)=O)cc1C(C)(C)C	COc1cc(B([O-])O)c(S(C)(=O)=O)cc1C(C)(C)C	81.0
[CH2]S(=O)(=O)c1cc(C(C)(C)C)c(OC)cc1B(O)O	[CH2-]S(=O)(=O)c1cc(C(C)(C)C)c(OC)cc1B(O)O	59.9
N#C[CH]c1nccc(Br)n1	N#C[CH-]c1nccc(Br)n1	66.3